## Reaction enthalpies from bond strengths, computed (gas phase, 298.15 K, bond dissociation enthalpies in kcal/mol, machine-learned potential, ±0.5 kcal/mol)

OCCC=Cc1cccc(C(F)(F)F)c1 + O -> OCO + CC=Cc1cccc(C(F)(F)F)c1; broken C-C in OCCC=Cc1cccc(C(F)(F)F)c1 68.6, O-H in O 118.6; formed C-O in OCO 98.7, C-H in CC=Cc1cccc(C(F)(F)F)c1 83.1; ΔH 187.2 - 181.8 = 5.4 kcal/mol

CC(=O)COC(=O)CC(C)=O + S -> CC(=O)S + COC(=O)CC(C)=O; broken C-C in CC(=O)COC(=O)CC(C)=O 83.1, S-H in S 90.9; formed C-S in CC(=O)S 74.1, C-H in COC(=O)CC(C)=O 99.8; ΔH 174.0 - 173.9 = 0.1 kcal/mol

CN(C)c1ccccc1Cl + F -> CN(C)c1cc(F)ccc1Cl + [H][H]; broken C-H in CN(C)c1ccccc1Cl 112.7, F-H in F 136.3; formed C-F in CN(C)c1cc(F)ccc1Cl 126.2, H-H in [H][H] 104.1; ΔH 249.0 - 230.3 = 18.7 kcal/mol

COC(=O)C(C)(C)CC1CC1 + S -> CC(C)(S)CC1CC1 + COC=O; broken C-C in COC(=O)C(C)(C)CC1CC1 91.3, S-H in S 90.9; formed C-S in CC(C)(S)CC1CC1 73.1, C-H in COC=O 99.4; ΔH 182.2 - 172.5 = 9.7 kcal/mol

CC(C)(C)c1cccc(C(=O)NCS)c1 + O -> ONCS + CC(C)(C)c1cccc(C=O)c1; broken N-C in CC(C)(C)c1cccc(C(=O)NCS)c1 96.2, O-H in O 118.6; formed N-O in ONCS 63.8, C-H in CC(C)(C)c1cccc(C=O)c1 91.0; ΔH 214.8 - 154.8 = 60.0 kcal/mol